Conformers (calculated, gas phase, atoms numbered as in the SMILES, hydrogens last, ±0.4 kJ/mol):

NS(=O)(=O)[C@@H]1CS[C@@H](Cl)C1

{"conformer": "1", "shape": "H11-N1-S2-O3 0°; N1-S2-C5-C6 -176°", "delta_e_kj_per_mol": 0.0}
{"conformer": "2", "shape": "H11-N1-S2-O3 0°; N1-S2-C5-C6 -60°", "delta_e_kj_per_mol": 0.0}
{"conformer": "3", "shape": "H11-N1-S2-O3 129°; N1-S2-C5-C6 63°", "delta_e_kj_per_mol": 1.2}
{"conformer": "4", "shape": "H11-N1-S2-O3 -1°; N1-S2-C5-C6 -172°", "delta_e_kj_per_mol": 12.6}
{"conformer": "5", "shape": "H11-N1-S2-O3 6°; N1-S2-C5-C6 -62°", "delta_e_kj_per_mol": 12.7}

NS(=O)(=O)[C@@H]1CS[C@H](Cl)C1

{"conformer": "1", "shape": "H11-N1-S2-O3 -4°; N1-S2-C5-C6 62°", "delta_e_kj_per_mol": 0.0}
{"conformer": "2", "shape": "H11-N1-S2-O3 0°; N1-S2-C5-C6 62°", "delta_e_kj_per_mol": 0.7}
{"conformer": "3", "shape": "H11-N1-S2-O3 -128°; N1-S2-C5-C6 -62°", "delta_e_kj_per_mol": 0.8}
{"conformer": "4", "shape": "H11-N1-S2-O3 -2°; N1-S2-C5-C6 -60°", "delta_e_kj_per_mol": 3.1}
{"conformer": "5", "shape": "H11-N1-S2-O3 1°; N1-S2-C5-C6 -176°", "delta_e_kj_per_mol": 3.3}

NS(=O)(=O)[C@@H]1CS[C@@H]2CSC[C@@](F)(CCO)[C@@H]2C1

{"conformer": "1", "shape": "H19-N1-S2-O3 0°; N1-S2-C5-C6 65°; C11-C12-C14-C15 180°; C12-C14-C15-O16 -83°; C14-C15-O16-H33 179°; S2 on C5 equatorial; C9 on C8 axial; C12 on C17 equatorial; S7 on C8 equatorial; F13 on C12 equatorial; C14 on C12 axial; C18 on C17 axial", "delta_e_kj_per_mol": 0.0}
{"conformer": "2", "shape": "H19-N1-S2-O3 2°; N1-S2-C5-C6 -174°; C11-C12-C14-C15 178°; C12-C14-C15-O16 64°; C14-C15-O16-H33 -34°; S2 on C5 equatorial; C9 on C8 axial; C12 on C17 equatorial; S7 on C8 equatorial; F13 on C12 equatorial; C14 on C12 axial; C18 on C17 axial", "delta_e_kj_per_mol": 2.0}
{"conformer": "3", "shape": "H19-N1-S2-O3 3°; N1-S2-C5-C6 64°; C11-C12-C14-C15 179°; C12-C14-C15-O16 66°; C14-C15-O16-H33 -39°; S2 on C5 equatorial; C9 on C8 axial; C12 on C17 equatorial; S7 on C8 equatorial; F13 on C12 equatorial; C14 on C12 axial; C18 on C17 axial", "delta_e_kj_per_mol": 3.9}
{"conformer": "4", "shape": "H19-N1-S2-O3 2°; N1-S2-C5-C6 65°; C11-C12-C14-C15 -171°; C12-C14-C15-O16 72°; C14-C15-O16-H33 -49°; S2 on C5 equatorial; C9 on C8 axial; C12 on C17 equatorial; S7 on C8 equatorial; F13 on C12 equatorial; C14 on C12 axial; C18 on C17 axial", "delta_e_kj_per_mol": 4.0}
{"conformer": "5", "shape": "H19-N1-S2-O3 130°; N1-S2-C5-C6 -172°; C11-C12-C14-C15 179°; C12-C14-C15-O16 170°; C14-C15-O16-H33 -180°; S2 on C5 equatorial; C9 on C8 axial; C12 on C17 equatorial; S7 on C8 equatorial; F13 on C12 equatorial; C14 on C12 axial; C18 on C17 axial", "delta_e_kj_per_mol": 5.3}

NS(=O)(=O)[C@@H]1CS[C@@H]2CSC[C@@](F)(CCO)[C@H]2C1

{"conformer": "1", "shape": "H19-N1-S2-O3 115°; N1-S2-C5-C6 68°; C11-C12-C14-C15 -54°; C12-C14-C15-O16 73°; C14-C15-O16-H33 54°", "delta_e_kj_per_mol": 0.0}
{"conformer": "2", "shape": "H19-N1-S2-O3 -146°; N1-S2-C5-C6 68°; C11-C12-C14-C15 -51°; C12-C14-C15-O16 -171°; C14-C15-O16-H33 -179°", "delta_e_kj_per_mol": 3.4}
{"conformer": "3", "shape": "H19-N1-S2-O3 115°; N1-S2-C5-C6 68°; C11-C12-C14-C15 -54°; C12-C14-C15-O16 -171°; C14-C15-O16-H33 -68°", "delta_e_kj_per_mol": 4.8}
{"conformer": "4", "shape": "H19-N1-S2-O3 -130°; N1-S2-C5-C6 -175°; C11-C12-C14-C15 -54°; C12-C14-C15-O16 -170°; C14-C15-O16-H33 -68°", "delta_e_kj_per_mol": 6.4}
{"conformer": "5", "shape": "H19-N1-S2-O3 131°; N1-S2-C5-C6 -59°; C11-C12-C14-C15 -168°; C12-C14-C15-O16 -87°; C14-C15-O16-H33 146°; hydrogen bond O16-H···O4 1.98 Å", "delta_e_kj_per_mol": 7.4}